## Calculated vibrations (isolated molecules, harmonic)

### O=C(Cc1ccco1)[C@H]1CC[C@H]2CCNC[C@H]2C1, C15H21NO2

Vibrational wavenumbers, cm⁻¹: 28, 32, 52, 73, 87, 106, 132, 182, 203, 221, 267, 316, 320, 334, 371, 395, 422, 453, 465, 532, 542, 574, 610, 618, 631, 682, 748, 757, 772, 791, 813, 821, 852, 878, 880, 897, 901, 916, 937, 948, 956, 976, 988, 1023, 1030, 1041, 1055, 1090, 1100, 1102, 1123, 1136, 1144, 1167, 1172, 1176, 1185, 1196, 1205, 1240, 1247, 1261, 1267, 1286, 1297, 1314, 1316, 1318, 1337, 1341, 1358, 1362, 1374, 1377, 1390, 1413, 1417, 1423, 1435, 1454, 1480, 1485, 1491, 1494, 1501, 1512, 1517, 1550, 1644, 1768, 2925, 2935, 3004, 3023, 3027, 3032, 3036, 3040, 3042, 3057, 3067, 3072, 3078, 3084, 3088, 3096, 3114, 3255, 3267, 3293, 3535
Zero-point energy: 898.2 kJ/mol
Entropy at 298.15 K (vibrations below 60 cm^-1 counted as 60): 531.9 J/(mol K)
Rotational constants (GHz): 0.788, 0.231, 0.207

### O=C(Cc1ccco1)[C@H]1CC[C@H]2CCNC[C@@H]2C1, C15H21NO2

Vibrational wavenumbers, cm⁻¹: 24, 37, 54, 80, 98, 106, 174, 206, 241, 283, 302, 329, 331, 355, 372, 379, 414, 442, 470, 497, 526, 572, 607, 617, 634, 694, 717, 741, 776, 804, 821, 849, 860, 870, 881, 898, 907, 920, 926, 938, 957, 979, 994, 1020, 1029, 1036, 1061, 1079, 1096, 1107, 1114, 1122, 1141, 1163, 1173, 1181, 1192, 1199, 1209, 1224, 1228, 1246, 1278, 1280, 1293, 1302, 1324, 1327, 1332, 1344, 1354, 1367, 1376, 1390, 1393, 1406, 1409, 1429, 1431, 1473, 1480, 1483, 1486, 1497, 1500, 1504, 1511, 1542, 1633, 1760, 2911, 2927, 2960, 2991, 3006, 3024, 3026, 3031, 3032, 3068, 3072, 3074, 3078, 3081, 3083, 3102, 3133, 3259, 3269, 3292, 3536
Zero-point energy: 898.2 kJ/mol
Entropy at 298.15 K (vibrations below 60 cm^-1 counted as 60): 520.9 J/(mol K)
Rotational constants (GHz): 0.539, 0.418, 0.289